Computed isomers (isolated molecules, 298.15 K)

C10H16N4S (±0.011 eV)

isomer	enthalpy above the lowest of these (eV)
C1C[C@@H]2CCS[C@H]2[C@H](Cc2nnn[nH]2)C1	0.000
C1C[C@@H]2CCS[C@@H]2[C@H](Cc2nnn[nH]2)C1	0.007
C1C[C@@H]2CCS[C@@H]2[C@@H](Cc2nnn[nH]2)C1	0.110
C1C[C@@H]2CCS[C@H]2[C@@H](Cc2nnn[nH]2)C1	0.158

C8H13NO (±0.009 eV)

isomer	enthalpy above the lowest of these (eV)
C=C(C)C/C(=N\C)C(C)=O	0.000
C=C(C)C/C(=N/C)C(C)=O	0.175

C7H10F3N (±0.009 eV)

isomer	enthalpy above the lowest of these (eV)
FC(F)(F)/C=N/CC1CCC1	0.000
FC(F)(F)/C=N\CC1CCC1	0.145

C13H20N6OS (±0.013 eV)

isomer	enthalpy above the lowest of these (eV)
C[C@@]12N[C@@H](NC(=O)c3ncccn3)SC[C@@H]1NCC[C@H]2N	0.000
C[C@@]12N[C@H](NC(=O)c3ncccn3)SC[C@@H]1NCC[C@H]2N	0.006
C[C@@]12N[C@@H](NC(=O)c3ncccn3)SC[C@@H]1NCC[C@@H]2N	0.123
C[C@@]12N[C@H](NC(=O)c3ncccn3)SC[C@@H]1NCC[C@@H]2N	0.190

C11H13BO3 (±0.011 eV)

isomer	enthalpy above the lowest of these (eV)
C=C(/C=C/c1ccc(OC)cc1)B(O)O	0.000
C=C(/C=C\c1ccc(OC)cc1)B(O)O	0.064

C10H14O3 (±0.02 eV)

isomer	enthalpy above the lowest of these (eV)
COC(O)(Cc1ccccc1)OC	0.000
CC(=O)C[C@@H]1C[C@@H]1/C=C\OC(C)=O	0.614
CC(=O)OCC(=O)/C=C/CC1CC1	0.821
C=C(C)C[C@@](O)(OC)c1ccco1	0.976
COC/C=C/C=C/C=C/CC(=O)O	0.991
C=C[C@@H](O/C=C/C(=C)C)OC(C)=O	1.084
C#CC[C@@H](O)CC(=O)CCC(C)=O	1.182
C=CO[C@@H](/C=C\OC(C)=O)C1CC1	1.704

C11H16O (±0.01 eV)

isomer	enthalpy above the lowest of these (eV)
C=CC[C@@H](/C=C/C1CC1)OC=C	0.000
C=CC[C@@H](/C=C\C1CC1)OC=C	0.017

C7H13P (±0.016 eV)

isomer	enthalpy above the lowest of these (eV)
C=C(C)C[P@@H]C(=C)C	0.000
C=CC[P@@H]CC(=C)C	0.047
CC#CCCP(C)C	0.282
C#CCCCP(C)C	0.427
C=CCC[P@@H]C1CC1	0.532
C#CC[P@@H]C(C)(C)C	0.637